Relaxed molecules: calculated positions (Å); atoms in the order of the SMILES, hydrogens last

atom x y z
C1 1.34 0.88 2.11
C2 0.08 0.45 2.28
O3 -0.89 0.33 1.35
C4 -0.66 0.91 0.05
C5 0.12 -0.02 -0.83
C6 0.49 -1.26 -0.51
C7 1.26 -2.16 -1.43
O8 2.42 -2.70 -0.83
C9 3.37 -1.70 -0.52
N10 -1.90 1.28 -0.55
C11 -2.55 2.37 0.17
C12 -2.82 0.17 -0.75
H13 1.98 0.93 2.98
H14 1.75 1.16 1.16
H15 -0.28 0.14 3.25
H16 -0.08 1.83 0.21
H17 0.38 0.39 -1.80
H18 0.24 -1.66 0.47
H19 1.52 -1.62 -2.35
H20 0.65 -3.02 -1.70
H21 4.26 -2.22 -0.16
H22 3.63 -1.13 -1.42
H23 3.01 -1.01 0.24
H24 -3.39 2.72 -0.41
H25 -2.91 2.06 1.16
H26 -1.85 3.19 0.30
H27 -2.33 -0.62 -1.31
H28 -3.66 0.53 -1.34
H29 -3.19 -0.24 0.19

Bonds of each atom but hydrogen, with their lengths:
C1: C2 1.34, H13 1.08, H14 1.07
C2: C1 1.34, O3 1.35, H15 1.08
O3: C2 1.35, C4 1.44
C4: O3 1.44, C5 1.50, N10 1.43, H16 1.10
C5: C4 1.50, C6 1.33, H17 1.08
C6: C5 1.33, C7 1.50, H18 1.09
C7: C6 1.50, O8 1.41, H19 1.10, H20 1.09
O8: C7 1.41, C9 1.41
C9: O8 1.41, H21 1.09, H22 1.10, H23 1.09
N10: C4 1.43, C11 1.46, C12 1.46
C11: N10 1.46, H24 1.08, H25 1.10, H26 1.09
C12: N10 1.46, H27 1.09, H28 1.09, H29 1.09

Double bonds: C1=C2, C5=C6

SMILES: C=CO[C@@H](/C=C/COC)N(C)C


atom x y z
C1 1.17 2.83 -1.82
C2 0.62 1.63 -1.11
C3 0.32 0.46 -1.82
C4 -0.20 -0.65 -1.18
C5 -0.44 -0.63 0.20
C6 -0.95 -1.85 0.87
N7 -1.43 -1.71 2.27
C8 -0.24 -2.47 2.01
Cl9 -0.29 -4.22 2.18
C10 -0.15 0.53 0.91
C11 0.37 1.64 0.26
H12 1.44 3.61 -1.11
H13 0.43 3.25 -2.51
H14 2.05 2.57 -2.40
H15 0.50 0.43 -2.89
H16 -0.43 -1.55 -1.74
H17 -1.49 -2.55 0.24
H18 -2.21 -2.33 2.43
H19 0.69 -2.07 2.37
H20 -0.35 0.55 1.98
H21 0.59 2.53 0.83

Bonds of each atom but hydrogen, with their lengths:
C1: C2 1.50, H12 1.09, H13 1.10, H14 1.09
C2: C1 1.50, C3 1.40, C11 1.39
C3: C2 1.40, C4 1.38, H15 1.09
C4: C3 1.38, C5 1.40, H16 1.08
C5: C4 1.40, C6 1.48, C10 1.39
C6: C5 1.48, N7 1.49, C8 1.48, H17 1.09
N7: C6 1.49, C8 1.44, H18 1.01
C8: C6 1.48, N7 1.44, Cl9 1.76, H19 1.07
Cl9: C8 1.76
C10: C5 1.39, C11 1.39, H20 1.09
C11: C2 1.39, C10 1.39, H21 1.08

Aromatic bonds: C2:C3, C2:C11, C3:C4, C4:C5, C5:C10, C10:C11

SMILES: Cc1ccc([C@@H]2N[C@H]2Cl)cc1


atom x y z
C1 -2.11 -2.86 0.26
C2 -1.20 -2.21 -0.18
C3 -0.10 -1.40 -0.70
C4 -0.06 0.00 -0.06
C5 0.19 -0.08 1.43
C6 0.14 1.27 2.09
O7 -0.02 2.30 1.48
C8 1.06 0.78 -0.75
C9 0.65 1.76 -1.81
O10 2.21 0.58 -0.45
H11 -2.92 -3.44 0.64
H12 0.85 -1.90 -0.51
H13 -0.20 -1.31 -1.78
H14 -1.01 0.50 -0.25
H15 1.18 -0.51 1.63
H16 -0.54 -0.73 1.92
H17 0.28 1.28 3.18
H18 0.09 2.56 -1.33
H19 -0.02 1.28 -2.53
H20 1.52 2.16 -2.31

Bonds of each atom but hydrogen, with their lengths:
C1: C2 1.20, H11 1.07
C2: C1 1.20, C3 1.46
C3: C2 1.46, C4 1.54, H12 1.09, H13 1.09
C4: C3 1.54, C5 1.51, C8 1.53, H14 1.09
C5: C4 1.51, C6 1.50, H15 1.10, H16 1.09
C6: C5 1.50, O7 1.21, H17 1.10
O7: C6 1.21
C8: C4 1.53, C9 1.50, O10 1.21
C9: C8 1.50, H18 1.09, H19 1.09, H20 1.08
O10: C8 1.21

Double bonds: C6=O7, C8=O10
Triple bond: C1#C2

SMILES: C#CC[C@@H](CC=O)C(C)=O


atom x y z
C1 0.76 -1.99 -2.00
C2 -0.10 -1.61 -1.06
C3 -0.09 -0.26 -0.41
N4 -1.42 0.34 -0.46
C5 -1.46 1.68 0.05
C6 -1.75 2.66 -0.81
O7 -2.02 2.43 -2.12
C8 0.39 -0.42 1.03
O9 -0.34 -0.61 1.97
O10 1.72 -0.36 1.12
C11 2.24 -0.58 2.44
H12 0.72 -2.97 -2.43
H13 1.53 -1.32 -2.35
H14 -0.87 -2.29 -0.71
H15 0.61 0.40 -0.93
H16 -2.05 -0.25 0.07
H17 -1.25 1.89 1.09
H18 -1.79 3.70 -0.53
H19 -1.98 1.47 -2.21
H20 1.95 -1.56 2.80
H21 3.32 -0.51 2.34
H22 1.87 0.18 3.12

Bonds of each atom but hydrogen, with their lengths:
C1: C2 1.33, H12 1.07, H13 1.08
C2: C1 1.33, C3 1.50, H14 1.09
C3: C2 1.50, N4 1.46, C8 1.53, H15 1.09
N4: C3 1.46, C5 1.43, H16 1.01
C5: N4 1.43, C6 1.34, H17 1.08
C6: C5 1.34, O7 1.36, H18 1.08
O7: C6 1.36, H19 0.97
C8: C3 1.53, O9 1.21, O10 1.33
O9: C8 1.21
O10: C8 1.33, C11 1.44
C11: O10 1.44, H20 1.08, H21 1.09, H22 1.08

Double bonds: C1=C2, C5=C6, C8=O9

SMILES: C=C[C@@H](N/C=C\O)C(=O)OC